Calculated geometry of CN(C)c1cccc(OCC2CC2)c1, C12H17NO (gas phase, Å, at the energy minimum):

31
CN(C)c1cccc(OCC2CC2)c1 C12H17NO
C 0.9032 1.4887 -3.3607
N 0.3584 2.3886 -2.3662
C 0.7508 3.7759 -2.5041
C 0.1995 1.8931 -1.0767
C 0.0073 2.7614 0.0162
C -0.1939 2.2450 1.2830
C -0.2084 0.8739 1.5307
C -0.0039 0.0178 0.4539
O 0.0134 -1.3406 0.5479
C -0.1578 -1.9020 1.8406
C -0.0982 -3.3877 1.7128
C -0.8528 -4.2130 2.7161
C -1.3357 -4.1229 1.2950
C 0.2056 0.5173 -0.8303
H 1.8932 1.1044 -3.0860
H 0.9849 2.0207 -4.3044
H 0.2382 0.6415 -3.5157
H -0.0144 4.4344 -2.0990
H 1.7008 4.0000 -2.0038
H 0.8520 4.0040 -3.5616
H 0.0144 3.8305 -0.1189
H -0.3402 2.9280 2.1086
H -0.3648 0.5059 2.5316
H -1.1278 -1.6029 2.2520
H 0.6265 -1.5329 2.5081
H 0.8466 -3.7808 1.3653
H -1.4180 -3.6876 3.4720
H -0.4073 -5.1384 3.0454
H -2.2162 -3.5289 1.0998
H -1.2211 -4.9902 0.6642
H 0.3658 -0.2031 -1.6159

Rotational constants (GHz): 1.754, 0.287, 0.253